Computed geometry (gas phase, Å, at the energy minimum)

22
C9H9N3O
C 0.5675 -0.7905 1.3679
H -1.5532 -0.7318 1.1035
H 1.2265 -1.4906 -0.5177
H 2.1504 -0.1246 0.1173
N -1.4262 2.1658 -2.1589
H 2.5839 0.3071 3.2564
C -0.5759 -0.0518 -1.7805
H 0.8825 2.1693 0.2964
H -0.6393 3.6548 -0.9810
C -0.6079 2.5939 -1.1924
N -0.9311 -3.5811 -0.0201
C -1.3963 0.8612 -2.4356
C 0.2456 1.7639 -0.4786
C -0.7955 -1.4290 1.4666
N 1.0887 -0.4792 2.4908
H -1.0100 -1.6600 2.5073
C -0.8845 -2.6441 0.6549
H -2.0626 0.5258 -3.2199
C 1.1518 -0.5367 0.0068
H -0.6023 -1.0990 -2.0514
C 0.2701 0.4032 -0.7756
O 2.3177 0.1734 2.3440
SMILES: N#CC/C(Cc1ccncc1)=N/O